## Vibrations (computed, gas phase, harmonic)

### CP(C)OC(=O)n1nc(S(=O)(=O)CN)cc1F, C7H11FN3O4PS

Frequencies (harmonic, cm-1): 9, 28, 47, 55, 80, 89, 117, 135, 148, 180, 183, 208, 212, 226, 255, 270, 279, 282, 311, 356, 377, 390, 441, 466, 512, 547, 584, 651, 696, 698, 727, 727, 757, 763, 774, 807, 829, 845, 858, 865, 890, 910, 978, 980, 1111, 1143, 1158, 1160, 1184, 1243, 1316, 1319, 1333, 1341, 1371, 1392, 1398, 1427, 1450, 1453, 1465, 1467, 1485, 1518, 1636, 1670, 1817, 3033, 3038, 3068, 3120, 3128, 3142, 3146, 3150, 3295, 3520, 3611
Zero-point energy: 5.434 eV
Entropy at 298.15 K (vibrations below 60 cm^-1 counted as 60): 584.6 J/(mol K)
Rotational constants (GHz): 0.616, 0.224, 0.178

### COC(=O)c1cccc(C(=O)NCC(C)(C)C)c1, C14H19NO3

Frequencies (harmonic, cm-1): 11, 31, 44, 49, 74, 99, 109, 155, 165, 192, 213, 219, 242, 266, 273, 281, 299, 317, 345, 356, 373, 395, 407, 419, 446, 459, 499, 524, 576, 664, 687, 717, 738, 758, 795, 811, 842, 871, 923, 935, 951, 954, 960, 967, 970, 1016, 1017, 1022, 1046, 1066, 1090, 1109, 1140, 1179, 1185, 1186, 1227, 1241, 1254, 1289, 1298, 1318, 1330, 1347, 1352, 1392, 1402, 1405, 1433, 1462, 1476, 1483, 1484, 1490, 1494, 1497, 1508, 1511, 1514, 1515, 1525, 1570, 1632, 1655, 1732, 1776, 3021, 3024, 3033, 3041, 3066, 3095, 3099, 3104, 3106, 3109, 3114, 3118, 3149, 3180, 3193, 3195, 3214, 3221, 3671
Zero-point energy: 8.481 eV
Entropy at 298.15 K (vibrations below 60 cm^-1 counted as 60): 583.0 J/(mol K)
Rotational constants (GHz): 0.753, 0.191, 0.160

### CC(=O)O[C@H]1CCC[C@@H](N(C)C)O1, C9H17NO3

Frequencies (harmonic, cm-1): 49, 54, 59, 87, 98, 138, 170, 213, 230, 235, 279, 305, 325, 363, 385, 449, 470, 494, 538, 559, 596, 638, 670, 845, 873, 882, 916, 932, 945, 985, 1022, 1031, 1069, 1072, 1076, 1112, 1119, 1132, 1149, 1168, 1198, 1209, 1213, 1260, 1270, 1290, 1333, 1343, 1346, 1376, 1380, 1404, 1418, 1425, 1437, 1445, 1477, 1480, 1484, 1487, 1490, 1492, 1506, 1507, 1511, 1527, 1815, 2984, 2998, 3001, 3019, 3028, 3052, 3056, 3066, 3085, 3093, 3093, 3108, 3112, 3124, 3139, 3142, 3182
Zero-point energy: 7.137 eV
Entropy at 298.15 K (vibrations below 60 cm^-1 counted as 60): 492.2 J/(mol K)
Rotational constants (GHz): 1.116, 0.557, 0.426

### C#C[C@]1(OC(=O)c2ccon2)CS[C@H]1C, C10H9NO3S

Frequencies (harmonic, cm-1): 33, 43, 73, 105, 116, 121, 172, 193, 230, 259, 275, 295, 317, 356, 440, 479, 500, 541, 608, 617, 642, 648, 684, 685, 723, 775, 785, 814, 846, 892, 893, 921, 954, 990, 996, 1002, 1035, 1057, 1093, 1104, 1144, 1171, 1182, 1197, 1228, 1262, 1339, 1358, 1414, 1464, 1485, 1491, 1499, 1508, 1591, 1788, 2181, 3044, 3091, 3120, 3126, 3138, 3169, 3278, 3302, 3463
Zero-point energy: 4.733 eV
Entropy at 298.15 K (vibrations below 60 cm^-1 counted as 60): 495.0 J/(mol K)
Rotational constants (GHz): 1.214, 0.306, 0.291

### C#C[C@]1(OC(=O)c2ccon2)CS[C@@H]1C, C10H9NO3S

Frequencies (harmonic, cm-1): 34, 43, 75, 88, 92, 136, 169, 190, 204, 229, 238, 310, 331, 356, 431, 448, 499, 584, 609, 629, 642, 650, 680, 683, 717, 753, 785, 814, 832, 894, 897, 922, 953, 982, 990, 1022, 1044, 1060, 1076, 1117, 1144, 1166, 1192, 1203, 1238, 1274, 1339, 1372, 1418, 1464, 1479, 1495, 1499, 1500, 1592, 1788, 2180, 3042, 3077, 3086, 3118, 3140, 3180, 3278, 3302, 3462
Zero-point energy: 4.726 eV
Entropy at 298.15 K (vibrations below 60 cm^-1 counted as 60): 500.4 J/(mol K)
Rotational constants (GHz): 1.194, 0.289, 0.281